## Conformers, computed (gas phase, atoms numbered as in the SMILES, hydrogens last, ±0.004 eV)

### C=C[C@@H]1CCC=C1C#CC

conformer,shape,ΔE (eV)
1,C1-C2-C3-C4 -120°,0.000
2,C1-C2-C3-C4 -12°,0.032
3,C1-C2-C3-C4 103°,0.056

### C=C[C@@H]1CCC=C1C(C)=O

conformer,shape,ΔE (eV)
1,C1-C2-C3-C4 2°; C6-C7-C8-C9 2°,0.000
2,C1-C2-C3-C4 -134°; C6-C7-C8-C9 -3°,0.000
3,C1-C2-C3-C4 105°; C6-C7-C8-C9 -2°,0.006
4,C1-C2-C3-C4 -9°; C6-C7-C8-C9 -15°,0.031
5,C1-C2-C3-C4 106°; C6-C7-C8-C9 172°,0.043

### C=C[C@@H]1CCC=C1[C@@H]1CO1

conformer,shape,ΔE (eV)
1,C1-C2-C3-C4 -123°; C6-C7-C8-C9 70°,0.000
2,C1-C2-C3-C4 89°; C6-C7-C8-C9 67°,0.070
3,C1-C2-C3-C4 -5°; C6-C7-C8-C9 73°,0.075
4,C1-C2-C3-C4 -16°; C6-C7-C8-C9 -38°,0.108

### C=C[C@@H]1CCC=C1[C@H]1CO1

conformer,shape,ΔE (eV)
1,C1-C2-C3-C4 -122°; C6-C7-C8-C9 -71°,0.000
2,C1-C2-C3-C4 100°; C6-C7-C8-C9 -61°,0.034
3,C1-C2-C3-C4 -131°; C6-C7-C8-C9 39°,0.049
4,C1-C2-C3-C4 -9°; C6-C7-C8-C9 -75°,0.064

### C=C[C@@H]1CCC=C1COC

conformer,shape,ΔE (eV)
1,C1-C2-C3-C4 -133°; C6-C7-C8-O9 126°; C7-C8-O9-C10 -68°,0.000
2,C1-C2-C3-C4 -128°; C6-C7-C8-O9 116°; C7-C8-O9-C10 -69°,0.006
3,C1-C2-C3-C4 -132°; C6-C7-C8-O9 126°; C7-C8-O9-C10 177°,0.010
4,C1-C2-C3-C4 -124°; C6-C7-C8-O9 1°; C7-C8-O9-C10 -179°,0.011
5,C1-C2-C3-C4 -123°; C6-C7-C8-O9 9°; C7-C8-O9-C10 80°,0.038

### C=C[C@@H]1CCC=C1OC(C)=O

conformer,shape,ΔE (eV)
1,C1-C2-C3-C4 -130°; C6-C7-O8-C9 128°; C7-O8-C9-C10 173°,0.000
2,C1-C2-C3-C4 106°; C6-C7-O8-C9 128°; C7-O8-C9-C10 175°,0.041
3,C1-C2-C3-C4 -129°; C6-C7-O8-C9 -6°; C7-O8-C9-C10 -179°,0.046
4,C1-C2-C3-C4 -13°; C6-C7-O8-C9 -7°; C7-O8-C9-C10 179°,0.083